Conformers (computed, gas phase, atoms numbered as in the SMILES, hydrogens last, ±0.1 kcal/mol):

**NC(=O)/C=C\C=C\C(F)(F)F**

conformer,shape,ΔE (kcal/mol)
1,H12-N1-C2-O3 180°; N1-C2-C4-C5 -180°; C4-C5-C6-C7 -180°; C6-C7-C8-F9 121°,0.00
2,H12-N1-C2-O3 -161°; N1-C2-C4-C5 43°; C4-C5-C6-C7 -176°; C6-C7-C8-F9 -121°,2.05
3,H12-N1-C2-O3 -7°; N1-C2-C4-C5 -157°; C4-C5-C6-C7 -23°; C6-C7-C8-F9 0°,4.62
4,H12-N1-C2-O3 9°; N1-C2-C4-C5 68°; C4-C5-C6-C7 37°; C6-C7-C8-F9 -2°,4.91

**CCCOC(=O)COc1ccccc1**

conformer,shape,ΔE (kcal/mol)
1,C1-C2-C3-O4 62°; C2-C3-O4-C5 87°; C3-O4-C5-O6 6°; O4-C5-C7-O8 29°; C5-C7-O8-C9 63°,0.00
2,C1-C2-C3-O4 -64°; C2-C3-O4-C5 166°; C3-O4-C5-O6 5°; O4-C5-C7-O8 19°; C5-C7-O8-C9 65°,0.06
3,C1-C2-C3-O4 176°; C2-C3-O4-C5 83°; C3-O4-C5-O6 5°; O4-C5-C7-O8 25°; C5-C7-O8-C9 66°,0.89
4,C1-C2-C3-O4 63°; C2-C3-O4-C5 179°; C3-O4-C5-O6 1°; O4-C5-C7-O8 -172°; C5-C7-O8-C9 74°,1.57

**OC[C@H]1CC[C@@H](c2ccc(Cl)cc2)CC1**

conformer,shape,ΔE (kcal/mol)
1,H16-O1-C2-C3 61°; O1-C2-C3-C4 59°; C5-C6-C7-C8 -120°; C2 on C3 axial; C7 on C6 equatorial,0.00
2,H16-O1-C2-C3 -178°; O1-C2-C3-C4 175°; C5-C6-C7-C8 63°; C2 on C3 axial; C7 on C6 equatorial,0.01
3,H16-O1-C2-C3 -179°; O1-C2-C3-C4 65°; C5-C6-C7-C8 63°,4.34
4,H16-O1-C2-C3 67°; O1-C2-C3-C4 63°; C5-C6-C7-C8 69°,4.51
5,H16-O1-C2-C3 -179°; O1-C2-C3-C4 -58°; C5-C6-C7-C8 -119°,4.72

**OC[C@H]1CC[C@H](c2ccc(Cl)cc2)CC1**

conformer,shape,ΔE (kcal/mol)
1,H16-O1-C2-C3 178°; O1-C2-C3-C4 175°; C5-C6-C7-C8 117°; C2 on C3 equatorial; C7 on C6 equatorial,0.00
2,H16-O1-C2-C3 64°; O1-C2-C3-C4 59°; C5-C6-C7-C8 118°; C2 on C3 equatorial; C7 on C6 equatorial,0.16
3,H16-O1-C2-C3 73°; O1-C2-C3-C4 -64°; C5-C6-C7-C8 118°; C2 on C3 equatorial; C7 on C6 equatorial,0.49
4,H16-O1-C2-C3 61°; O1-C2-C3-C4 60°; C5-C6-C7-C8 -177°; C2 on C3 axial; C7 on C6 axial,4.16
5,H16-O1-C2-C3 178°; O1-C2-C3-C4 174°; C5-C6-C7-C8 53°; C2 on C3 axial; C7 on C6 axial,4.25

**C#C/C=C/OP(=O)(O)O**

conformer,shape,ΔE (kcal/mol)
1,C3-C4-O5-P6 -163°; C4-O5-P6-O7 -37°; O5-P6-O8-H13 -154°; O5-P6-O9-H14 93°,0.00
2,C3-C4-O5-P6 -29°; C4-O5-P6-O7 56°; O5-P6-O8-H13 -103°; O5-P6-O9-H14 148°,0.68
3,C3-C4-O5-P6 -176°; C4-O5-P6-O7 177°; O5-P6-O8-H13 99°; O5-P6-O9-H14 -167°,1.14
4,C3-C4-O5-P6 -180°; C4-O5-P6-O7 -180°; O5-P6-O8-H13 -97°; O5-P6-O9-H14 94°,1.22

**CN(C)c1cccc(C(=O)OCC(C)(C)C)c1**

conformer,shape,ΔE (kcal/mol)
1,C1-N2-C4-C5 164°; C7-C8-C9-O10 180°; C8-C9-O11-C12 180°; C9-O11-C12-C13 180°; O11-C12-C13-C14 179°,0.00
2,C1-N2-C4-C5 165°; C7-C8-C9-O10 179°; C8-C9-O11-C12 -179°; C9-O11-C12-C13 177°; O11-C12-C13-C14 -179°,0.03
3,C1-N2-C4-C5 19°; C7-C8-C9-O10 1°; C8-C9-O11-C12 -180°; C9-O11-C12-C13 -179°; O11-C12-C13-C14 61°,0.24
4,C1-N2-C4-C5 -164°; C7-C8-C9-O10 178°; C8-C9-O11-C12 179°; C9-O11-C12-C13 -106°; O11-C12-C13-C14 64°,0.35
5,C1-N2-C4-C5 43°; C7-C8-C9-O10 3°; C8-C9-O11-C12 179°; C9-O11-C12-C13 -175°; O11-C12-C13-C14 180°,0.63